# Isomers (computed, isolated molecules, 298.15 K, machine-learned potential, ±0.2 kcal/mol)

## C6H9BrS

| isomer | relative enthalpy (kcal/mol) |
| --- | --- |
| CS/C=C/[C@@H]1C[C@@H]1Br | 0.9 |
| CS/C=C\[C@@H]1C[C@@H]1Br | 0.5 |
| CS/C=C/[C@@H]1C[C@H]1Br | 0.2 |
| CS/C=C\[C@@H]1C[C@H]1Br | 0.0 |

## C14H14ClNS

| isomer | relative enthalpy (kcal/mol) |
| --- | --- |
| CN(/C=C/c1cccs1)Cc1ccc(Cl)cc1 | 0.0 |
| CN(/C=C\c1cccs1)Cc1ccc(Cl)cc1 | 4.0 |